# Computed bonds broken and formed (gas phase, 298.15 K, bond dissociation enthalpies in kJ/mol, ±2 kJ/mol)

CN(CCCO)C(=O)CS + C → CCS + CN(C=O)CCCO; broken C-C in CN(CCCO)C(=O)CS 327, C-H in C 438; formed C-C in CCS 350, C-H in CN(C=O)CCCO 401; ΔH 765 - 751 = 14 kJ/mol